Computed reaction enthalpies from bond strengths (isolated molecules, 298.15 K, bond dissociation enthalpies in kJ/mol, from a machine-learned potential, ±2 kJ/mol)

C=COCC(=C)SC + hydrogen peroxide, OO -> C=C(CO)SC + C=COO; broken C-O in C=COCC(=C)SC 214, O-O in hydrogen peroxide, OO 210; formed C-O in C=C(CO)SC 338, O-O in C=COO 91; ΔH 424 - 429 = -5 kJ/mol